# Isomers, computed (gas phase, 298.15 K)

## C19H36ClNO (±0.3 kcal/mol)

isomer: enthalpy above the lowest of these (kcal/mol)
- CCO[C@@](C)(CC(C)(C)CCl)[C@@]12CCNC[C@H]1CC[C@@H](C)C2: 7.8
- CCO[C@@](C)(CC(C)(C)CCl)[C@@]12CCNC[C@H]1CC[C@H](C)C2: 5.0
- CCO[C@@](C)(CC(C)(C)CCl)[C@]12CCNC[C@@H]1CC[C@@H](C)C2: 4.8
- CCO[C@@](C)(CC(C)(C)CCl)[C@@]12CCNC[C@@H]1CC[C@H](C)C2: 0.0

## C8H7N5O (±0.2 kcal/mol)

- Nc1cc2ccc(/C=N\O)nc2nn1: 1.5
- Nc1cc2ccc(/C=N/O)nc2nn1: 0.0

## C12H18N2O (±0.7 kcal/mol)

- CC(C)[C@@H](N)C(=O)NCc1ccccc1: 1.6
- CC[C@@H](N)C(=O)NCCc1ccccc1: 1.3
- CC(C)CNC(=O)[C@@H](N)c1ccccc1: 1.3
- CC[C@@H](N)C(=O)NCc1ccc(C)cc1: 0.8
- CCCNC(=O)[C@@H](N)c1ccc(C)cc1: 0.8
- CCCNC(=O)[C@@H](N)Cc1ccccc1: 0.0

## C10H8F3NO (±0.2 kcal/mol)

- O/C=C\C=N/c1ccc(C(F)(F)F)cc1: 10.6
- O/C=C/C=N\c1ccc(C(F)(F)F)cc1: 8.8
- O/C=C\C=N\c1ccc(C(F)(F)F)cc1: 0.0

## C7H11NS (±0.19 kcal/mol)

- CS[C@@H]1CCC[C@@H]1C#N: 1.2
- CS[C@@H]1CCC[C@H]1C#N: 0.0

## C11H8FNO2 (±0.2 kcal/mol)

- N#C/C=C\C(=O)OCc1ccc(F)cc1: 1.8
- N#C/C=C/C(=O)OCc1ccc(F)cc1: 0.0

## C12H27BO2Si (±0.3 kcal/mol)

- C[C@@H]1CCCCC[C@H](B(O)O[Si](C)(C)C)C1: 0.0
- C[C@@H]1CCCCC[C@@H](B(O)O[Si](C)(C)C)C1: 0.0

## C13H21N7O (±0.3 kcal/mol)

- ONc1ncnc(/N=N/[C@@]23CCCCCC[C@@H]2NCC3)n1: 0.1
- ONc1ncnc(/N=N/[C@@]23CCCCCC[C@H]2NCC3)n1: 0.0